Calculated conformers of CC(=O)c1cccc(C(=O)OCO)c1 (isolated molecules, atoms numbered as in the SMILES, hydrogens last, from a machine-learned potential, ±0.004 eV)

conformer: shape | ΔE (eV)
1: C1-C2-C4-C5 179°; C7-C8-C9-O10 -177°; C8-C9-O11-C12 179°; C9-O11-C12-O13 68°; O11-C12-O13-H23 -74°; hydrogen bond O13-H···O10 2.22 Å | 0.000
2: C1-C2-C4-C5 -179°; C7-C8-C9-O10 2°; C8-C9-O11-C12 178°; C9-O11-C12-O13 69°; O11-C12-O13-H23 -74°; hydrogen bond O13-H···O10 2.22 Å | 0.005
3: C1-C2-C4-C5 -3°; C7-C8-C9-O10 -1°; C8-C9-O11-C12 179°; C9-O11-C12-O13 68°; O11-C12-O13-H23 -74°; hydrogen bond O13-H···O10 2.20 Å | 0.025
4: C1-C2-C4-C5 -1°; C7-C8-C9-O10 178°; C8-C9-O11-C12 -178°; C9-O11-C12-O13 -68°; O11-C12-O13-H23 74°; hydrogen bond O13-H···O10 2.21 Å | 0.040
5: C1-C2-C4-C5 180°; C7-C8-C9-O10 -177°; C8-C9-O11-C12 -180°; C9-O11-C12-O13 180°; O11-C12-O13-H23 71° | 0.153